## Proton affinities, calculated (gas phase, 298.15 K, ±0.03 eV)

### C=CC(OC=COC)c1ccc(Cl)cc1

| ion formed | atom | proton affinity (eV) |
| --- | --- | --- |
| C=CC([OH+]C=COC)c1ccc(Cl)cc1 | O | 8.825 |
| C=CC(OC=C[OH+]C)c1ccc(Cl)cc1 | O | 8.588 |

### C=CC(OC=COc1ccccc1)[Si](C)(C)C

| ion formed | atom | proton affinity (eV) |
| --- | --- | --- |
| C=CC([OH+]C=COc1ccccc1)[Si](C)(C)C | O | 8.852 |
| C=CC(OC=C[OH+]c1ccccc1)[Si](C)(C)C | O | 8.565 |

### C=CC(OC=CP(C)C)c1ccc(Cl)cc1

| ion formed | atom | proton affinity (eV) |
| --- | --- | --- |
| C=CC(OC=C[PH+](C)C)c1ccc(Cl)cc1 | P | 10.174 |
| C=CC([OH+]C=CP(C)C)c1ccc(Cl)cc1 | O | 8.760 |

### C=CC(OC=CS(C)=O)C(F)F

| ion formed | atom | proton affinity (eV) |
| --- | --- | --- |
| C=CC(OC=CS(C)=[OH+])C(F)F | O | 9.564 |

### C=CC(OC=CS)S(C)=O

| ion formed | atom | proton affinity (eV) |
| --- | --- | --- |
| C=CC(OC=CS)S(C)=[OH+] | O | 9.480 |
| C=CC(OC=C[SH2+])S(C)=O | S | 8.462 |

### C=CC(OC=CS)c1ccc(F)cc1

| ion formed | atom | proton affinity (eV) |
| --- | --- | --- |
| C=CC(OC=C[SH2+])c1ccc(F)cc1 | S | 8.524 |